Geometry, calculated (gas phase, Å, at the energy minimum):

C#Cc1nncc2c1[C@@H](/N=C/c1ccc3cnncc3c1)CCC2, C19H15N5

Rotational constants (GHz): 0.553, 0.109, 0.102

39
C#Cc1nncc2c1[C@@H](/N=C/c1ccc3cnncc3c1)CCC2 C19H15N5
C 0.0260 0.3969 0.8827
C -2.6898 1.5101 -0.7911
N 6.3145 0.8369 2.2809
H -2.3943 0.2319 0.9270
C -2.0737 0.2843 -0.1204
H -1.1051 -2.5547 3.2661
N -3.1757 -3.3921 -2.0207
C 4.2768 0.6692 0.9928
C 1.4912 0.4909 0.9183
H 6.3180 0.7810 0.2560
C -3.3238 -2.2330 -2.6499
C -2.4880 1.4650 -2.2996
C 3.6095 0.5913 -0.2515
H -2.2388 2.4045 -0.3615
C 3.5387 0.6532 2.1836
C 2.2434 0.5041 -0.2847
C -1.8778 -2.3549 1.1430
H -3.7579 1.5354 -0.5593
C -2.3726 -2.2420 -0.1990
C 4.2898 0.7338 3.3852
N -2.7028 -3.4019 -0.7788
H -0.4784 0.3422 1.8526
C -1.4662 -2.4456 2.2733
N 5.5939 0.8211 3.4425
H 4.1866 0.5996 -1.1662
C -2.4992 -0.9860 -0.8202
C 5.6851 0.7642 1.1354
N -0.6194 0.3757 -0.2131
H -2.9586 0.1120 -3.9295
H 3.7823 0.7260 4.3429
H -3.7164 -2.3086 -3.6565
H 1.7066 0.4397 -1.2199
H -1.4226 1.3735 -2.5121
H 1.5625 0.5480 3.0566
C -3.2384 0.2783 -2.8886
H -2.8378 2.3887 -2.7590
H -4.3127 0.4852 -2.8861
C 2.1324 0.5614 2.1351
C -3.0071 -0.9850 -2.1061

Oc1cccc2c1CCSCC2, C10H12OS

Rotational constants (GHz): 1.452, 0.646, 0.475

24
Oc1cccc2c1CCSCC2 C10H12OS
H -1.7310 -2.2092 2.2493
C 0.8778 1.0372 -1.3770
C -1.8128 0.5488 -0.9965
H 0.3423 1.6712 -3.3554
H -2.8659 0.3572 -0.8416
H -2.5277 -0.2274 1.3028
C 1.4657 0.2860 0.9445
H 2.3602 1.6110 -2.4251
H 1.1527 0.7633 1.8751
C -1.0276 -1.7337 1.5656
H -1.0511 -2.2903 0.6277
C -0.9143 0.2959 0.0400
H 2.4093 0.7391 0.6495
S 0.5653 -1.9704 2.3779
H -1.1124 0.3235 2.1833
H 1.7124 -1.7623 0.2743
C 1.7071 -1.2030 1.2105
C -0.0196 1.2877 -2.4094
O 2.2182 1.2646 -1.5420
H 2.6797 -1.3416 1.6828
C -1.3704 1.0438 -2.2154
H -2.0725 1.2391 -3.0131
C 0.4530 0.5456 -0.1389
C -1.4382 -0.2761 1.3310

N#CCC(=O)CC(=O)CCO, C7H9NO3

Rotational constants (GHz): 1.596, 0.873, 0.701

20
N#CCC(=O)CC(=O)CCO C7H9NO3
C 1.5841 -0.6600 -1.4103
C -1.6551 1.0383 1.3288
H 1.2723 1.4402 -1.3276
O 1.3021 -0.1321 1.2803
O 2.5564 -0.5691 -2.1156
H -0.2237 0.5096 -1.3527
H 1.7649 -2.3161 -0.0934
H -2.2797 1.7696 1.8409
O -2.2709 0.7152 0.0957
C 0.6816 0.6222 0.5608
C -0.2678 1.6509 1.1153
C 1.1399 -2.0541 -0.9468
C -0.2571 -2.1126 -0.5366
H 0.1235 1.9899 2.0738
H 1.3300 -2.7594 -1.7525
H -0.3617 2.4984 0.4364
C 0.7929 0.5374 -0.9494
H -1.5697 0.1573 1.9671
N -1.3689 -2.0826 -0.2228
H -2.2931 -0.2432 0.0087

C=CCN[C@@H](S)C(=O)O, C5H9NO2S

Rotational constants (GHz): 2.048, 0.804, 0.647

18
C=CCN[C@@H](S)C(=O)O C5H9NO2S
H -1.5035 0.7750 -3.7874
S 2.0059 0.2883 -1.7504
H -0.2340 -0.9684 -0.0550
H 0.8164 -0.1813 3.3475
H 0.2600 1.7212 -1.0628
H -1.3119 -1.3078 3.5532
O -1.0414 -0.9487 -2.3572
H 0.7446 1.4220 1.3339
H 1.7410 0.0046 1.0833
C 0.7039 0.3339 1.2246
H 1.7808 -1.0128 -1.9755
C 0.1665 -0.2690 2.4848
C -0.6431 0.1813 -2.2471
C 0.2838 0.6366 -1.1469
C -1.0049 -0.8901 2.6058
N -0.1253 0.0304 0.0753
H -1.6841 -0.9841 1.7708
O -0.9547 1.1688 -3.0968

O=[N+]([O-])[C@@]12CCCCN[C@@H]1C2, C7H12N2O2

Rotational constants (GHz): 1.775, 1.002, 0.794

23
O=[N+]([O-])[C@@]12CCCCN[C@@H]1C2 C7H12N2O2
O 0.5020 -2.7939 -1.4356
H 1.8730 -0.9425 -0.7649
O -1.3793 -2.6168 -0.3801
H -2.2269 0.2909 1.6797
H -0.2397 1.0389 2.8553
H 2.1729 1.4894 -0.4292
H 1.5730 -0.0720 1.5958
H -0.9906 -0.9363 1.5693
C -0.2883 -0.6630 -0.9782
H 0.7100 -0.8655 -2.9409
C -0.2445 1.0848 1.7637
H -2.3480 -0.3735 -0.5831
N 1.2908 1.0681 -0.1761
C -1.2555 0.0695 1.2354
H -0.5698 2.0900 1.4853
H 1.8126 1.6662 1.7444
C 1.1303 -0.1598 -0.8902
H 0.0646 0.8201 -2.5550
C 1.1876 0.9057 1.2765
C -1.4010 0.0744 -0.2882
C 0.4149 -0.1378 -2.2023
H -1.3896 1.1010 -0.6528
N -0.3982 -2.1378 -0.9286

C#C[C@H]1C=C[C@@H](C(F)F)C=C1, C9H8F2

Rotational constants (GHz): 2.178, 0.634, 0.599

19
C#C[C@H]1C=C[C@@H](C(F)F)C=C1 C9H8F2
F 2.5984 2.0809 -0.5445
H 2.1197 0.2219 -1.0743
C 0.7202 -0.5417 1.1921
C -0.4295 -1.1616 0.9369
H -0.5898 -2.1715 1.2909
C -1.2581 0.8741 -0.2572
H -2.4475 -0.5205 0.8106
C 1.0373 0.8470 0.7235
F 3.3250 0.3132 0.5085
C -1.5616 -0.5382 0.1651
H -2.0403 1.3917 -0.7966
H 0.0395 2.5094 -0.3344
H 1.3272 1.4676 1.5783
C -0.1066 1.4906 -0.0015
C -2.1725 -2.0359 -1.9651
C -1.9055 -1.3625 -1.0019
C 2.2618 0.8171 -0.1728
H 1.4891 -1.0524 1.7560
H -2.4068 -2.6293 -2.8134